**Calculated electron affinities of radicals (isolated molecules, 298.15 K, ±2 kJ/mol)**

radical	anion	electron affinity (kJ/mol)
[O]C(=O)CC1=CC1C(F)(F)F	O=C([O-])CC1=CC1C(F)(F)F	379.7
O=C(O)[CH]C1=CC1C(F)(F)F	O=C(O)[CH-]C1=CC1C(F)(F)F	245.8
[NH]CCC(=O)c1cccc(N)c1	[NH-]CCC(=O)c1cccc(N)c1	126.2
NC[CH]C(=O)c1cccc(N)c1	NC[CH-]C(=O)c1cccc(N)c1	204.9
[NH]c1cccc(C(=O)CCN)c1	[NH-]c1cccc(C(=O)CCN)c1	191.2